## Conformers of N#CCNC(=O)CCN (calculated, gas phase, atoms numbered as in the SMILES, hydrogens last, machine-learned potential, ±0.004 eV)

conformer	shape	energy above the lowest (eV)
1	C2-C3-N4-C5 -98°; C3-N4-C5-O6 -8°; N4-C5-C7-C8 -45°; C5-C7-C8-N9 71°; C7-C8-N9-H17 -172°; hydrogen bond N4-H···N9 2.00 Å	0.000
2	C2-C3-N4-C5 -107°; C3-N4-C5-O6 -5°; N4-C5-C7-C8 -43°; C5-C7-C8-N9 71°; C7-C8-N9-H17 -172°; hydrogen bond N4-H···N9 2.00 Å	0.000
3	C2-C3-N4-C5 -81°; C3-N4-C5-O6 -17°; N4-C5-C7-C8 -81°; C5-C7-C8-N9 60°; C7-C8-N9-H17 146°	0.056
4	C2-C3-N4-C5 -105°; C3-N4-C5-O6 -6°; N4-C5-C7-C8 164°; C5-C7-C8-N9 -63°; C7-C8-N9-H17 -168°	0.093

18
N#CCNC(=O)CCN conformer 1, 0.000 eV
N 1.5954 -2.7701 2.0363
C 1.8190 -2.0614 1.1509
C 2.0894 -1.1244 0.0471
N 1.0012 -0.2064 -0.1631
C 0.0836 -0.4476 -1.1417
O 0.2085 -1.3414 -1.9594
C -1.1004 0.5005 -1.1549
C -1.7114 0.7868 0.2131
N -0.8208 1.6275 1.0229
H 3.0086 -0.5862 0.2697
H 2.2264 -1.6934 -0.8701
H 0.7496 0.4769 0.5438
H -0.7861 1.4393 -1.6186
H -1.8416 0.0487 -1.8094
H -1.8588 -0.1517 0.7479
H -2.6974 1.2350 0.0681
H -1.1684 1.7006 1.9694
H -0.7965 2.5673 0.6478

18
N#CCNC(=O)CCN conformer 2, 0.000 eV
N 2.8319 -1.1590 2.3564
C 2.6269 -0.5351 1.4051
C 2.3446 0.2839 0.2154
N 0.9359 0.3616 -0.0670
C 0.4071 -0.3101 -1.1266
O 1.0869 -0.9204 -1.9323
C -1.1027 -0.2226 -1.2493
C -1.8727 -0.3705 0.0588
N -1.6939 0.8111 0.9120
H 2.8265 -0.1688 -0.6494
H 2.7681 1.2745 0.3736
H 0.2843 0.7717 0.5939
H -1.3528 0.7349 -1.7142
H -1.3935 -1.0042 -1.9469
H -1.4968 -1.2349 0.6062
H -2.9220 -0.5660 -0.1756
H -2.0947 0.6510 1.8261
H -2.1832 1.6029 0.5139

18
N#CCNC(=O)CCN conformer 3, 0.056 eV
N -1.3825 2.8421 -0.5104
C -1.7511 1.9001 0.0501
C -2.1076 0.6699 0.7812
N -0.9689 -0.2118 0.8895
C -0.6680 -1.0097 -0.1918
O -1.4652 -1.2250 -1.0835
C 0.7410 -1.5466 -0.1789
C 1.7192 -0.4921 -0.7083
N 1.6952 0.7221 0.1179
H -2.4754 0.9376 1.7683
H -2.8917 0.1511 0.2361
H -0.1561 0.1556 1.3656
H 0.7662 -2.4296 -0.8134
H 1.0295 -1.8199 0.8359
H 2.7212 -0.9157 -0.6741
H 1.4880 -0.2868 -1.7555
H 2.6158 1.1344 0.1626
H 1.0906 1.4242 -0.2913

18
N#CCNC(=O)CCN conformer 4, 0.093 eV
N -1.9839 3.9948 -0.5283
C -1.9006 2.9983 0.0513
C -1.7563 1.7453 0.8090
N -0.4324 1.1895 0.6943
C -0.1952 0.0989 -0.0945
O -1.0986 -0.5130 -0.6343
C 1.2635 -0.2753 -0.2370
C 1.4273 -1.6863 -0.7703
N 0.8551 -2.6395 0.1767
H -2.0104 1.9374 1.8497
H -2.4483 1.0063 0.4102
H 0.3484 1.7066 1.0559
H 1.7220 0.4464 -0.9177
H 1.7566 -0.1843 0.7318
H 2.4914 -1.8960 -0.8701
H 0.9797 -1.7420 -1.7662
H 1.1353 -3.5804 -0.0620
H -0.1536 -2.6067 0.1015